# Reaction enthalpies from bond strengths, calculated (isolated molecules, 298.15 K, bond dissociation enthalpies in kJ/mol, ±2 kJ/mol)

C=CCC(N)CC1CC1 + chlorine (ClCl) → chloromethylcyclopropane (ClCC1CC1) + C=CCC(N)Cl: ΔH -117 kJ/mol
  broken: C-C in C=CCC(N)CC1CC1 332, Cl-Cl in chlorine (ClCl) 242
  formed: C-Cl in chloromethylcyclopropane (ClCC1CC1) 344, C-Cl in C=CCC(N)Cl 347

C=CCC(N)CCC + chlorine (ClCl) → CCCC(N)Cl + C=CCCl: ΔH -108 kJ/mol
  broken: C-C in C=CCC(N)CCC 290, Cl-Cl in chlorine (ClCl) 242
  formed: C-Cl in CCCC(N)Cl 350, C-Cl in C=CCCl 290

C=CCC(N)CSC + methane (C) → C=CCC(C)CSC + ammonia (N): ΔH -17 kJ/mol
  broken: C-N in C=CCC(N)CSC 360, C-H in methane (C) 438
  formed: C-C in C=CCC(C)CSC 366, N-H in ammonia (N) 449

C=CCCC(N)C#N + hydrogen peroxide (OO) → C=CCCC(N)O + N#CO: ΔH -203 kJ/mol
  broken: C-C in C=CCCC(N)C#N 475, O-O in hydrogen peroxide (OO) 210
  formed: C-O in C=CCCC(N)O 396, C-O in N#CO 492